A distorted molecule: calculated positions (pm), relaxed positions (pm), forces (nN, ±0.014) and work on the way back, half of force times distance (zJ); atoms in the order of the SMILES, hydrogens last

## C#CC/C=N/C(=O)CCC(C)=O

atom x y z x0 y0 z0 Fx Fy Fz work
C1 327.0 -66.9 311.4 338.0 -67.3 311.8 0.612 0.210 -3.551 3
C2 335.2 -61.3 186.2 340.5 -65.2 191.4 -1.074 0.056 11.432 27
C3 326.1 -53.9 48.2 339.2 -62.6 45.3 3.950 -0.745 -5.653 37
C4 187.6 -54.1 -12.8 199.2 -53.5 -8.4 9.623 5.240 0.816 59
N5 168.4 45.2 -84.8 167.4 37.0 -91.3 -5.909 0.900 -3.828 12
C6 26.2 38.9 -141.6 36.6 37.3 -142.4 5.903 0.841 0.558 30
O7 8.0 -44.1 -230.6 -0.2 -40.9 -226.8 -1.794 3.770 3.115 19
C8 -53.2 164.8 -72.5 -50.0 149.9 -90.7 -4.933 -7.440 -19.453 225
C9 -199.2 108.9 -103.9 -195.7 108.3 -91.7 6.416 1.929 19.005 127
C10 -217.9 -14.0 0.0 -219.4 -11.7 -2.5 1.828 -2.246 -4.290 1
C11 -358.2 -74.6 -12.6 -357.3 -71.3 -4.2 0.088 7.847 11.533 61
O12 -123.1 -69.3 58.3 -130.1 -57.9 65.5 -3.508 2.703 -1.188 23
H13 328.1 -70.7 423.4 336.7 -69.1 417.9 -0.014 0.054 -3.190 9
H14 387.3 29.9 2.9 397.1 21.3 7.3 -1.628 -0.639 1.183 -3
H15 390.2 -138.5 10.9 384.7 -154.7 7.7 -1.439 0.175 -0.019 3
H16 128.9 -121.1 25.3 127.0 -127.2 27.0 -6.546 -6.305 2.290 27
H17 -32.6 243.9 -148.0 -34.0 236.3 -155.5 -0.009 -0.242 1.430 -4
H18 -19.5 180.1 13.9 -17.3 177.3 9.3 3.517 1.767 11.347 -25
H19 -217.6 88.8 -193.5 -228.2 82.4 -192.6 -2.535 -2.631 -11.902 16
H20 -253.7 181.8 -53.7 -260.1 189.7 -57.6 -3.422 2.141 -0.143 20
H21 -435.0 12.9 20.6 -433.1 6.0 7.7 2.440 -3.079 -2.337 28
H22 -370.2 -142.1 69.7 -366.7 -145.9 73.9 0.046 -1.198 0.623 4
H23 -379.0 -121.2 -95.4 -373.8 -118.2 -101.3 -1.613 -3.108 -7.773 14

Sum of the work: 713 zJ. Energy above the relaxed shape: 697 zJ